Calculated bond lengths and angles (isolated molecules, atoms numbered as in the SMILES, hydrogens last):

C=COC/C=C/N:

bond: length (Å)
- C1=C2: 1.335
- C2-O3: 1.351
- O3-C4: 1.429
- C4-C5: 1.484
- C5=C6: 1.336
- C6-N7: 1.390

angle: value (degrees)
- C1-C2-O3: 128.0
- C2-O3-C4: 115.6
- O3-C4-C5: 108.8
- C4-C5-C6: 121.8
- C5-C6-N7: 126.0

C=COC/C=C/OC:

bond: length (Å)
- C1=C2: 1.335
- C2-O3: 1.352
- O3-C4: 1.426
- C4-C5: 1.486
- C5=C6: 1.336
- C6-O7: 1.348
- O7-C8: 1.416

angle: value (degrees)
- C1-C2-O3: 127.9
- C2-O3-C4: 115.6
- O3-C4-C5: 108.6
- C4-C5-C6: 120.4
- C5-C6-O7: 127.9
- C6-O7-C8: 115.7

C=COC/C=C\OC:

bond: length (Å)
- C1=C2: 1.334
- C2-O3: 1.354
- O3-C4: 1.428
- C4-C5: 1.493
- C5=C6: 1.332
- C6-O7: 1.359
- O7-C8: 1.419

angle: value (degrees)
- C1-C2-O3: 128.4
- C2-O3-C4: 116.5
- O3-C4-C5: 111.9
- C4-C5-C6: 124.6
- C5-C6-O7: 122.3
- C6-O7-C8: 113.8

C=COC/C=C/P(C)C:

bond: length (Å)
- C1=C2: 1.334
- C2-O3: 1.353
- O3-C4: 1.412
- C4-C5: 1.492
- C5=C6: 1.334
- C6-P7: 1.813
- P7-C8: 1.840
- P7-C9: 1.839

angle: value (degrees)
- C1-C2-O3: 127.9
- C2-O3-C4: 115.9
- O3-C4-C5: 110.0
- C4-C5-C6: 125.5
- C5-C6-P7: 121.4
- C6-P7-C8: 98.8
- C6-P7-C9: 99.1
- C8-P7-C9: 98.3

C=COC/C=C\P(C)C:

bond: length (Å)
- C1=C2: 1.334
- C2-O3: 1.353
- O3-C4: 1.422
- C4-C5: 1.492
- C5=C6: 1.337
- C6-P7: 1.819
- P7-C8: 1.837
- P7-C9: 1.840

angle: value (degrees)
- C1-C2-O3: 127.8
- C2-O3-C4: 115.5
- O3-C4-C5: 107.2
- C4-C5-C6: 125.6
- C5-C6-P7: 125.2
- C6-P7-C8: 98.3
- C6-P7-C9: 98.4
- C8-P7-C9: 98.7

C=COC/C=C\[S@](C)=O:

bond: length (Å)
- C1=C2: 1.334
- C2-O3: 1.354
- O3-C4: 1.422
- C4-C5: 1.498
- C5=C6: 1.333
- C6-S7: 1.771
- S7-C8: 1.800
- S7=O9: 1.482

angle: value (degrees)
- C1-C2-O3: 127.5
- C2-O3-C4: 115.0
- O3-C4-C5: 105.9
- C4-C5-C6: 128.3
- C5-C6-S7: 125.0
- C6-S7-C8: 95.8
- C6-S7-O9: 108.5
- C8-S7-O9: 106.8